# Electron affinities of radicals (calculated, gas phase, 298.15 K, ±1.9 kJ/mol)

radical: anion | electron affinity (kJ/mol)
[CH2]C(=O)NCNCS: [CH2-]C(=O)NCNCS | 190.9
CC(=O)NCNC[S]: CC(=O)NCNC[S-] | 264.1
CC(=O)[N]CNCS: CC(=O)[N-]CNCS | 300.0